Geometry, computed (isolated molecules, Å, at the energy minimum):

**C[S@](=O)[C@@H]1C[C@@H]1Cc1ccccc1, C11H14OS**

Rotational constants (GHz): 1.541, 0.395, 0.331

27
C[S@](=O)[C@@H]1C[C@@H]1Cc1ccccc1
H -0.6594 1.6145 0.0941
C 1.0281 -0.4433 0.7372
C 0.3041 -1.3713 -0.2155
H 3.4594 0.4460 -0.0513
H -3.2436 -2.9183 1.1200
H 2.2555 4.2403 -1.6275
H -4.3276 -1.5772 1.5886
C 2.6805 1.1687 -0.2605
H 0.4270 -0.2923 1.6364
H 1.9523 -0.9294 1.0552
C 0.6928 3.0250 -0.7902
C -3.5707 -1.9082 0.8826
H 0.7307 -1.3951 -1.2101
H -0.0870 3.7461 -0.9920
C 3.0041 2.3720 -0.8804
S -2.1850 -0.7764 1.0331
C -0.2805 -2.6643 0.2658
H -0.2560 -2.8392 1.3340
C 1.3651 0.8811 0.0995
C 0.3697 1.8226 -0.1721
C -1.1910 -1.5597 -0.2110
H -1.6971 -1.6590 -1.1630
C 2.0087 3.3038 -1.1472
H -3.9533 -1.8446 -0.1344
H -0.1976 -3.5485 -0.3471
O -2.6592 0.5270 0.5075
H 4.0299 2.5795 -1.1517

**O=C(N[C@H]1CCC[C@H]2NC[C@H]3CCCC[C@H]3[C@H]21)c1ccoc1, C18H26N2O2**

Rotational constants (GHz): 0.383, 0.244, 0.212

48
O=C(N[C@H]1CCC[C@H]2NC[C@H]3CCCC[C@H]3[C@H]21)c1ccoc1
H 2.3464 -1.9019 -1.2789
H 0.7864 3.8065 0.6397
C 0.8521 -0.3116 1.3458
H 0.2282 3.6052 -1.7641
C 1.8164 -2.6775 1.6007
O -1.2975 0.6377 2.8447
H 2.8045 0.6602 -1.3573
H -0.7593 -0.7983 0.0715
N 0.3026 -1.4538 -1.5789
C -4.6996 -0.4753 0.0011
C -3.9982 0.4573 1.8411
H 0.0668 -2.9292 0.3855
C -0.2644 2.9486 -1.0393
C 1.7354 -0.3829 0.0984
C 0.6283 -0.4844 -2.6235
H -0.1876 -0.4629 -3.3475
H 2.4939 2.8664 -0.7980
O -5.1080 0.1995 1.1113
C -1.5215 0.0935 1.7691
C 0.8228 0.8980 -2.0151
H -2.7760 -1.1486 -0.7435
H 1.2951 1.5207 -2.7846
H -1.2181 3.4130 -0.7848
H 1.6622 -3.5615 2.2186
H 0.4147 -1.6824 2.9348
H -5.4741 -0.7570 -0.6874
H 2.5647 2.0674 0.7588
C 1.8418 0.8296 -0.8592
H 2.7464 -0.4898 0.5060
C 1.9527 2.1795 -0.1402
H 0.0531 -2.3381 -2.0055
H 0.9795 0.6394 1.8594
H -4.1295 0.9897 2.7639
C -0.4988 1.5836 -1.6744
C 1.2782 -1.4318 2.3193
H -1.0931 0.9712 -0.9982
H -1.0790 1.6905 -2.5949
H 2.0411 -1.0392 2.9935
H 0.0764 2.2407 0.9563
H 1.4699 -3.7888 -0.2281
C -2.8919 -0.0348 1.2267
C 1.4467 -1.6749 -0.6849
H 2.8956 -2.5906 1.4543
C 0.6095 2.8224 0.2023
C 1.1480 -2.8591 0.2437
C -3.3578 -0.6491 0.0128
H 1.5450 -0.7773 -3.1569
N -0.5499 -0.4197 0.9860

**CCOC(=O)N(C(=O)Nc1ccc(C(=O)O)cc1)c1cncnc1, C15H14N4O5**

Rotational constants (GHz): 0.513, 0.098, 0.085

38
CCOC(=O)N(C(=O)Nc1ccc(C(=O)O)cc1)c1cncnc1
O -2.2811 -5.2939 -4.5883
H 0.0862 0.8193 3.5485
H -1.4147 4.6152 4.0611
C -0.1756 -2.5707 -2.1516
C -0.1392 1.9843 1.7572
C -0.2226 1.7654 3.1211
C 3.8305 1.6217 1.4088
N -0.6742 2.7004 3.9548
O -1.7994 0.4845 0.3934
C -0.6381 0.2143 0.1916
C -0.8220 -3.4841 -2.9607
H -0.2641 -4.2085 -3.5359
H 4.0516 3.6892 1.9447
H 4.1291 0.6295 1.7401
O 2.2816 -0.0089 0.0406
H -2.8695 -0.9088 -0.9216
H -4.0200 -2.5483 -2.3672
N -0.1597 -0.7503 -0.6262
H 4.0366 2.5793 3.3202
N 0.3668 0.9772 0.8756
C -1.0490 3.8491 3.3915
H 0.9045 -2.5724 -2.0833
H 5.4619 2.6792 2.2807
C -2.3031 -1.6259 -1.4897
C -2.2147 -3.4810 -3.0430
H -4.5235 -5.0690 -4.5198
C 1.7361 0.8209 0.7383
N -1.0241 4.1587 2.0948
H 0.8507 -0.8271 -0.6622
O -4.2125 -4.3837 -3.9160
H 4.1319 1.7416 0.3707
C -0.5660 3.2115 1.2789
C -2.8654 -4.4753 -3.9225
O 2.3882 1.7108 1.4793
C 4.3740 2.7110 2.2945
C -0.9101 -1.6357 -1.4119
C -2.9424 -2.5514 -2.3055
H -0.5387 3.4318 0.2190

**C=CC[C@H](CS(C)(=O)=O)N=O, C6H11NO3S**

Rotational constants (GHz): 1.318, 0.705, 0.537

22
C=CC[C@H](CS(C)(=O)=O)N=O
H 0.6492 -1.3508 -3.2730
S -0.0994 0.3367 -1.8036
O 2.9400 0.6027 1.9822
H -2.5259 0.1288 1.1057
H -0.8496 -0.5396 -3.8018
C -0.3215 -0.9788 -2.9586
H 1.6707 1.3994 0.1465
C 0.0113 1.0635 1.4941
H 1.6054 -0.9548 -0.8693
H 0.0508 -1.2046 -0.0310
C -0.7353 -0.0282 2.2003
H -0.2106 -0.5568 2.9883
H -0.9242 -1.7588 -2.5016
H -0.6725 1.6326 0.8664
C 1.1553 0.5538 0.6033
O 0.8072 1.2901 -2.3740
C -1.9867 -0.3729 1.8988
N 2.1410 -0.1522 1.4885
C 0.7296 -0.4608 -0.4476
H 0.4573 1.7494 2.2170
H -2.4941 -1.1618 2.4352
O -1.3980 0.7633 -1.3656

**COC(=O)Cn1nc(C#Cc2nsnc2OC)nc1P(C)C, C12H14N5O3PS**

Rotational constants (GHz): 0.432, 0.088, 0.078

36
COC(=O)Cn1nc(C#Cc2nsnc2OC)nc1P(C)C
N -0.5204 -5.6063 -0.8795
H -2.6394 2.3594 1.8584
H -3.1722 5.2062 -1.0983
O -3.8584 3.4498 -0.2306
C 3.9657 -4.7182 -1.4962
C 1.4158 3.1217 0.1961
H 2.0611 2.2826 -0.0601
H 2.0237 3.9954 0.4297
C -0.2460 -2.1769 -0.0391
C 0.0042 -3.3084 -0.3806
H 3.9199 -5.1003 -2.5137
N -1.7713 -0.3636 0.3782
H 4.6683 -3.8965 -1.4259
P 0.3786 2.7259 1.6552
C -2.7036 2.7829 -0.2181
H 0.7677 3.3568 -0.6454
O 2.7013 -4.1729 -1.1144
H 4.2474 -5.5249 -0.8229
H 2.3130 2.8955 3.0810
C -0.5320 -0.8462 0.3693
N -1.5825 0.8866 0.8417
N 1.7915 -6.2913 -1.4878
C -3.9496 4.4617 -1.2451
H -3.6076 1.2060 0.9254
C -0.2699 1.1218 1.0694
C -2.6944 1.7933 0.9296
O -1.7943 2.9637 -0.9820
H 2.2474 1.2905 2.3066
C 1.6623 2.0719 2.7879
C 0.3550 -4.6198 -0.7873
N 0.4239 0.0283 0.7861
C 1.6879 -5.0316 -1.1432
H 1.1931 1.6713 3.6845
H -4.9324 4.9013 -1.1275
H -3.8403 4.0146 -2.2289
S 0.2866 -6.9305 -1.3725

**N#Cc1nc(C(=O)O)cs1, C5H2N2O2S**

Rotational constants (GHz): 2.489, 0.761, 0.583

12
N#Cc1nc(C(=O)O)cs1
N -0.6784 0.3498 0.1842
C 1.3304 -0.8008 0.2487
O -0.5158 0.7771 -2.4933
N -2.3067 0.6666 3.2641
S 0.8414 -0.8414 1.8738
C -1.5434 0.3983 2.4361
C -0.5750 0.0433 1.4506
C 0.4026 -0.1295 -0.4980
C 0.5069 0.0962 -1.9664
H 2.2442 -1.2508 -0.0992
O 1.4315 -0.3008 -2.6176
H -1.1377 0.9920 -1.7830